## Bonds broken and formed (computed, gas phase, 298.15 K, bond dissociation enthalpies in kJ/mol, ±2 kJ/mol)

CC(C)c1cccc2cc(O)[nH]c12 + OO → Oc1cc2cccc(O)c2[nH]1 + CC(C)O
Broken: C-C in CC(C)c1cccc2cc(O)[nH]c12 423.4, O-O in OO 209.5
Formed: C-O in Oc1cc2cccc(O)c2[nH]1 468.5, C-O in CC(C)O 398.9
ΔH = 632.9 - 867.4 = -234.5 kJ/mol

CC#CCC(=O)C(O)c1ccccc1 + ClCl → Cl + CC#CCC(=O)C(O)c1ccccc1Cl
Broken: H-C in CC#CCC(=O)C(O)c1ccccc1 472.5, Cl-Cl in ClCl 242.0
Formed: H-Cl in Cl 431.1, C-Cl in CC#CCC(=O)C(O)c1ccccc1Cl 402.0
ΔH = 714.5 - 833.1 = -118.6 kJ/mol

CC(C)(CC#N)C(N)=O + Cl → N#CCCl + CC(C)C(N)=O
Broken: C-C in CC(C)(CC#N)C(N)=O 313.5, Cl-H in Cl 431.1
Formed: C-Cl in N#CCCl 297.3, C-H in CC(C)C(N)=O 381.5
ΔH = 744.6 - 678.8 = 65.8 kJ/mol

C=C(C)C=NC + CCl → C + C=C(C)C=NCCl
Broken: H-C in C=C(C)C=NC 353.1, C-Cl in CCl 349.7
Formed: H-C in C 438.0, C-Cl in C=C(C)C=NCCl 281.0
ΔH = 702.8 - 719.0 = -16.2 kJ/mol

C#Cc1ccccc1NC(C)=O + S → C#Cc1ccccc1S + CC(N)=O
Broken: C-N in C#Cc1ccccc1NC(C)=O 473.6, S-H in S 380.5
Formed: C-S in C#Cc1ccccc1S 376.9, N-H in CC(N)=O 466.9
ΔH = 854.1 - 843.8 = 10.3 kJ/mol

CP(C)C(C=O)CCF + N → CP(C)N + O=CCCCF
Broken: P-C in CP(C)C(C=O)CCF 267.0, N-H in N 448.6
Formed: P-N in CP(C)N 342.8, C-H in O=CCCCF 382.7
ΔH = 715.6 - 725.5 = -9.9 kJ/mol